**Reaction enthalpies from bond strengths, computed (gas phase, 298.15 K, bond dissociation enthalpies in kJ/mol, ±2 kJ/mol)**

CC=Cc1ccccc1 + hydrogen fluoride (F) -> FC=Cc1ccccc1 + methane (C): ΔH 40.8 kJ/mol
  broken: C-C in CC=Cc1ccccc1 424.8, F-H in hydrogen fluoride (F) 570.3
  formed: C-F in FC=Cc1ccccc1 516.3, C-H in methane (C) 438.0

CC(C)c1coc(C#N)n1 + hydrogen sulfide (S) -> CC(C)c1coc(S)n1 + hydrogen cyanide (C#N): ΔH 19.5 kJ/mol
  broken: C-C in CC(C)c1coc(C#N)n1 557.8, S-H in hydrogen sulfide (S) 380.5
  formed: C-S in CC(C)c1coc(S)n1 390.5, C-H in hydrogen cyanide (C#N) 528.3

CSc1cc(OC(C)=O)n[nH]1 + water (O) -> CC(=O)Oc1cc(O)[nH]n1 + methanethiol (CS): ΔH 39.0 kJ/mol
  broken: C-S in CSc1cc(OC(C)=O)n[nH]1 389.1, O-H in water (O) 496.4
  formed: C-O in CC(=O)Oc1cc(O)[nH]n1 486.2, S-H in methanethiol (CS) 360.3